## Electron affinities of radicals, calculated (gas phase, 298.15 K, from a machine-learned potential, ±2 kJ/mol)

radical: anion; electron affinity (kJ/mol)
N#CCCOC(=O)OCCC[O]: N#CCCOC(=O)OCCC[O-]; 251